A distorted molecule: computed positions (Å), relaxed positions (Å), forces (kcal/mol/Å, ±0.2) and work on the way back, half of force times distance (kcal/mol); atoms in the order of the SMILES, hydrogens last

**COc1ccc([C@H]2CC[C@H](S(C)(=O)=O)C2=O)cc1**

atom x y z x0 y0 z0 Fx Fy Fz work
C1 2.867 4.460 -2.493 2.867 4.460 -2.493 0.9 -0.1 0.0 0.0
O2 3.100 3.695 -1.327 3.100 3.695 -1.327 -0.5 -0.6 0.1 0.0
C3 2.118 2.832 -0.953 2.118 2.832 -0.953 0.7 0.9 -0.5 0.0
C4 0.912 2.673 -1.623 0.912 2.673 -1.623 -0.8 -0.4 -0.1 0.0
C5 -0.023 1.752 -1.145 -0.023 1.752 -1.145 -0.4 -0.4 -0.3 0.0
C6 0.223 0.988 -0.014 0.223 0.988 -0.014 -1.7 0.3 -2.1 0.0
C7 -0.762 -0.016 0.510 -0.762 -0.016 0.510 41.0 -22.2 9.6 0.0
C8 -2.006 -0.292 -0.199 -2.132 -0.119 -0.159 -122.7 163.6 31.1 22.5
C9 -2.714 -1.425 0.396 -2.714 -1.425 0.396 7.2 -43.2 2.9 0.0
C10 -1.510 -2.372 0.446 -1.510 -2.372 0.446 1.5 -22.0 8.3 0.0
S11 -1.586 -3.387 1.913 -1.586 -3.387 1.913 3.1 -2.4 -1.7 0.0
C12 -0.223 -4.491 1.753 -0.223 -4.491 1.753 0.1 0.0 1.4 0.0
O13 -2.800 -4.147 1.847 -2.800 -4.147 1.847 -0.4 0.7 -0.3 0.0
O14 -1.349 -2.519 3.031 -1.349 -2.519 3.031 -0.2 0.8 0.6 0.0
C15 -0.276 -1.460 0.468 -0.276 -1.460 0.468 22.3 -6.3 13.2 0.0
O16 0.863 -1.849 0.433 0.863 -1.849 0.433 -0.1 -3.7 -2.2 0.0
C17 1.443 1.169 0.651 1.443 1.169 0.651 -0.7 -0.6 0.5 0.0
C18 2.378 2.075 0.192 2.378 2.075 0.192 -0.4 -0.4 0.4 0.0
H19 1.998 5.108 -2.372 1.998 5.108 -2.372 -0.5 0.4 0.0 0.0
H20 2.722 3.817 -3.363 2.722 3.817 -3.363 0.1 0.2 0.1 0.0
H21 3.754 5.067 -2.635 3.754 5.067 -2.635 -0.5 -0.3 0.0 0.0
H22 0.680 3.250 -2.505 0.680 3.250 -2.505 0.2 -0.2 0.3 0.0
H23 -0.959 1.651 -1.677 -0.959 1.651 -1.677 -0.2 0.1 0.1 0.0
H24 -0.932 0.162 1.581 -0.932 0.162 1.581 -6.4 0.4 -3.0 0.0
H25 -2.010 -0.201 -1.242 -2.010 -0.201 -1.242 12.7 -14.6 -37.0 0.0
H26 -2.766 0.740 0.047 -2.766 0.740 0.047 42.7 -57.3 -18.5 0.0
H27 -3.524 -1.827 -0.203 -3.524 -1.827 -0.203 0.7 1.1 -0.8 0.0
H28 -3.091 -1.259 1.406 -3.091 -1.259 1.406 2.8 6.8 -2.2 0.0
H29 -1.455 -3.044 -0.413 -1.455 -3.044 -0.413 -0.4 0.4 0.3 0.0
H30 0.689 -3.912 1.640 0.689 -3.912 1.640 -0.4 -0.2 0.0 0.0
H31 -0.213 -5.074 2.672 -0.213 -5.074 2.672 0.3 -0.1 -0.2 0.0
H32 -0.395 -5.134 0.896 -0.395 -5.134 0.896 -0.1 -0.3 -0.2 0.0
H33 1.659 0.585 1.535 1.659 0.585 1.535 0.1 -0.2 0.0 0.0
H34 3.320 2.214 0.703 3.320 2.214 0.703 0.0 0.0 0.0 0.0

Sum of the work: 22.5 kcal/mol. Energy above the relaxed shape: 25.6 kcal/mol